Enthalpies of homolysis (calculated, isolated molecules, 298.15 K, machine-learned potential, ±0.02 eV)

NC(=O)C1CC(=O)N(N)C1:

bond,radicals formed,enthalpy of homolysis (eV)
N-H,[NH]C(=O)C1CC(=O)N(N)C1 + [H] (hydrogen atom),4.877
C-N,[NH2] (amino radical) + NN1CC([C]=O)CC1=O,4.312
C-H,NC(=O)C1[CH]C(=O)N(N)C1 + [H] (hydrogen atom),4.131
C-H,NC(=O)C1[CH]N(N)C(=O)C1 + [H] (hydrogen atom),4.039
C-H,NC(=O)[C]1CC(=O)N(N)C1 + [H] (hydrogen atom),3.966
C-C,N[C]=O + NN1C[CH]CC1=O,3.679
N-H,[NH]N1CC(C(N)=O)CC1=O + [H] (hydrogen atom),3.577
N-N,NC(=O)C1C[N]C(=O)C1 + [NH2] (amino radical),3.262

CCOC(O)C(F)CC(C)(F)ONc1nc2cncnc2s1:

bond,radicals formed,enthalpy of homolysis (eV)
C-F,CCOC(O)C(F)C[C](C)ONc1nc2cncnc2s1 + [F] (fluorine atom),5.159
C-F,CCOC(O)[CH]CC(C)(F)ONc1nc2cncnc2s1 + [F] (fluorine atom),5.012
C-H,CCOC(O)C(F)CC(C)(F)ONc1nc2cn[c]nc2s1 + [H] (hydrogen atom),4.848
C-H,CCOC(O)C(F)CC(C)(F)ONc1nc2[c]ncnc2s1 + [H] (hydrogen atom),4.737
O-H,CCOC([O])C(F)CC(C)(F)ONc1nc2cncnc2s1 + [H] (hydrogen atom),4.660
C-H,[CH2]C(F)(CC(F)C(O)OCC)ONc1nc2cncnc2s1 + [H] (hydrogen atom),4.639
C-H,[CH2]COC(O)C(F)CC(C)(F)ONc1nc2cncnc2s1 + [H] (hydrogen atom),4.554
C-H,CCOC(O)[C](F)CC(C)(F)ONc1nc2cncnc2s1 + [H] (hydrogen atom),4.453
C-H,CCOC(O)C(F)[CH]C(C)(F)ONc1nc2cncnc2s1 + [H] (hydrogen atom),4.452
C-O,CCO[CH]C(F)CC(C)(F)ONc1nc2cncnc2s1 + [OH] (hydroxyl radical),4.333
C-H,C[CH]OC(O)C(F)CC(C)(F)ONc1nc2cncnc2s1 + [H] (hydrogen atom),4.225
C-C,CCOC(O)[CH]F + [CH2]C(C)(F)ONc1nc2cncnc2s1,4.192
C-H,CCO[C](O)C(F)CC(C)(F)ONc1nc2cncnc2s1 + [H] (hydrogen atom),4.170
C-C,[CH2]C(F)C(O)OCC + C[C](F)ONc1nc2cncnc2s1,4.170
C-C,CCOC(O)C(F)C[C](F)ONc1nc2cncnc2s1 + [CH3] (methyl radical),4.094
C-O,CC[O] + CC(F)(CC(F)[CH]O)ONc1nc2cncnc2s1,3.993
C-C,CCO[CH]O + CC(F)(C[CH]F)ONc1nc2cncnc2s1,3.972
C-C,[CH3] (methyl radical) + [CH2]OC(O)C(F)CC(C)(F)ONc1nc2cncnc2s1,3.952
C-N,CCOC(O)C(F)CC(C)(F)O[NH] + [c]1nc2cncnc2s1,3.931
C-O,[CH2]C (ethyl radical) + CC(F)(CC(F)C([O])O)ONc1nc2cncnc2s1,3.901
N-H,CCOC(O)C(F)CC(C)(F)O[N]c1nc2cncnc2s1 + [H] (hydrogen atom),3.643
C-O,CCOC(O)C(F)C[C](C)F + [O]Nc1nc2cncnc2s1,2.859
N-O,CCOC(O)C(F)CC(C)([O])F + [NH]c1nc2cncnc2s1,1.937

CC(C)c1ccc2nc(CO)[nH]c2c1:

bond,radicals formed,enthalpy of homolysis (eV)
C-H,CC(C)c1c[c]c2nc(CO)[nH]c2c1 + [H] (hydrogen atom),4.959
C-H,CC(C)c1[c]c2[nH]c(CO)nc2cc1 + [H] (hydrogen atom),4.900
C-H,CC(C)c1[c]cc2nc(CO)[nH]c2c1 + [H] (hydrogen atom),4.870
C-C,CC(C)c1ccc2n[c][nH]c2c1 + [CH2]O,4.584
O-H,CC(C)c1ccc2nc(C[O])[nH]c2c1 + [H] (hydrogen atom),4.551
C-H,[CH2]C(C)c1ccc2nc(CO)[nH]c2c1 + [H] (hydrogen atom),4.405
C-C,C[CH]C (isopropyl radical) + OCc1nc2cc[c]cc2[nH]1,4.379
N-H,CC(C)c1ccc2c(c1)[N]C(CO)=N2 + [H] (hydrogen atom),4.218
C-H,C[C](C)c1ccc2nc(CO)[nH]c2c1 + [H] (hydrogen atom),3.750
C-O,[CH2]c1nc2ccc(C(C)C)cc2[nH]1 + [OH] (hydroxyl radical),3.558
C-H,CC(C)c1ccc2nc([CH]O)[nH]c2c1 + [H] (hydrogen atom),3.526
C-C,[CH3] (methyl radical) + C[CH]c1ccc2nc(CO)[nH]c2c1,3.291

C=CCCCCN(C)C:

bond,radicals formed,enthalpy of homolysis (eV)
C-H,[CH]=CCCCCN(C)C + [H] (hydrogen atom),4.830
C-H,C=[C]CCCCN(C)C + [H] (hydrogen atom),4.659
C-C,[CH]=C (vinyl radical) + [CH2]CCCN(C)C,4.355
C-H,C=CC[CH]CCN(C)C + [H] (hydrogen atom),4.312
C-H,C=CCC[CH]CN(C)C + [H] (hydrogen atom),4.273
C-H,[CH2]N(C)CCCCC=C + [H] (hydrogen atom),4.027
C-H,C=CCCC[CH]N(C)C + [H] (hydrogen atom),4.005
C-C,[CH2]CC=C + [CH2]CN(C)C,3.866
C-H,C=C[CH]CCCN(C)C + [H] (hydrogen atom),3.695
C-C,[CH2]CCC=C + [CH2]N(C)C,3.516
C-N,[CH2]CCCC=C + C[N]C,3.443
C-N,C=CCCCC[N]C + [CH3] (methyl radical),3.381
C-C,[CH2]C=C (allyl radical) + [CH2]CCN(C)C,3.238